Calculated tautomeric equilibria (gas phase, 298.15 K, machine-learned potential, ±2 kJ/mol)

tautomer A,tautomer B,ΔH (A to B) (kJ/mol),ΔG (A to B) (kJ/mol),B at equilibrium (%)
CN=C(O)c1cccc(C(F)(F)F)c1,CNC(=O)c1cccc(C(F)(F)F)c1,-55,-58,>99
CNC(=O)c1cccc(C(=N)O)c1,CNC(=O)c1cccc(C(N)=O)c1,-49,-51,>99
CN=C(O)c1cccc(C(=N)O)c1,CNC(=O)c1cccc(C(N)=O)c1,-105,-109,>99
CN=C(O)c1cccc(C(N)=O)c1,CNC(=O)c1cccc(C(N)=O)c1,-57,-59,>99
CN=C(O)c1cccc(C2CC2)c1,CNC(=O)c1cccc(C2CC2)c1,-58,-60,>99
CN=C(O)c1cccc(C=O)c1,CNC(=O)c1cccc(C=O)c1,-56,-59,>99